**Conformers of CSCNC(=O)OCSC, calculated (isolated molecules, atoms numbered as in the SMILES, hydrogens last, ±0.4 kJ/mol)**

| conformer | shape | energy above the lowest (kJ/mol) |
| --- | --- | --- |
| 1 | C1-S2-C3-N4 65°; S2-C3-N4-C5 -98°; C3-N4-C5-O6 -14°; N4-C5-O7-C8 -172°; C5-O7-C8-S9 82° | 0.0 |
| 2 | C1-S2-C3-N4 -63°; S2-C3-N4-C5 97°; C3-N4-C5-O6 15°; N4-C5-O7-C8 175°; C5-O7-C8-S9 -83° | 0.3 |
| 3 | C1-S2-C3-N4 65°; S2-C3-N4-C5 -100°; C3-N4-C5-O6 -12°; N4-C5-O7-C8 177°; C5-O7-C8-S9 174° | 6.3 |
| 4 | C1-S2-C3-N4 -64°; S2-C3-N4-C5 100°; C3-N4-C5-O6 10°; N4-C5-O7-C8 -178°; C5-O7-C8-S9 -180° | 6.7 |
| 5 | C1-S2-C3-N4 -65°; S2-C3-N4-C5 101°; C3-N4-C5-O6 11°; N4-C5-O7-C8 -177°; C5-O7-C8-S9 -175° | 6.7 |